Enthalpies of isomers (computed, isolated molecules, 298.15 K, machine-learned potential, ±0.011 eV)

C3H8BrNS:

isomer: enthalpy above the lowest of these (eV)
- CSC[C@@H](N)Br: 0.000
- CSCNCBr: 0.291
- NCCSCBr: 0.303

C5H7F3OS:

- CS/C=C\[C@@H](O)C(F)(F)F: 0.000
- CS/C=C/[C@@H](O)C(F)(F)F: 0.030

C12H16O2:

- OC[C@@H]1CC[C@H](Oc2ccccc2)C1: 0.000
- OC[C@@H]1CC[C@@H](Oc2ccccc2)C1: 0.057

C11H24NOP:

- CO[C@@H](C)C[C@H]1CNCC[C@@H]1P(C)C: 0.000
- CO[C@@H](C)C[C@@H]1CNCC[C@@H]1P(C)C: 0.019
- CO[C@@H](C)C[C@H]1CNCC[C@H]1P(C)C: 0.049
- CO[C@@H](C)C[C@@H]1CNCC[C@H]1P(C)C: 0.063

C12H23N3O2S2:

- O=S(=O)(NCS[C@@H]1CCCCN1)[C@]12CCCN[C@H]1C2: 0.000
- O=S(=O)(NCS[C@@H]1CCCCN1)[C@@]12CCCN[C@@H]1C2: 0.079

C12H18N2O5:

- NC(=O)N(C(=O)[C@H]1CC[C@H](O)CC1)[C@@H]1C[C@H]1C(=O)O: 0.000
- NC(=O)N(C(=O)[C@H]1CC[C@@H](O)CC1)[C@@H]1C[C@@H]1C(=O)O: 0.072
- NC(=O)N(C(=O)[C@H]1CC[C@H](O)CC1)[C@@H]1C[C@@H]1C(=O)O: 0.073

C13H21NO4S:

- O=C(N[C@@]1(CO)CCO1)[C@@H]1CSC[C@@H]2COCC[C@@H]21: 0.000
- O=C(N[C@@]1(CO)CCO1)[C@H]1CSC[C@@H]2COCC[C@H]21: 0.026
- O=C(N[C@@]1(CO)CCO1)[C@H]1CSC[C@@H]2COCC[C@@H]21: 0.166
- O=C(N[C@@]1(CO)CCO1)[C@@H]1CSC[C@H]2COCC[C@@H]21: 0.188

C8H10FNS:

- CN(/C=C/c1cccs1)CF: 0.000
- CN(/C=C\c1cccs1)CF: 0.141